# Deprotonation enthalpies, computed (gas phase, 298.15 K, ±2 kJ/mol)

## CC(=O)NCC(=O)OC(C)C

| ion formed | atom | deprotonation enthalpy (kJ/mol) |
| --- | --- | --- |
| CC(=O)[N-]CC(=O)OC(C)C | N | 1488 |
| CC(=O)N[CH-]C(=O)OC(C)C | C | 1506 |
| [CH2-]C(=O)NCC(=O)OC(C)C | C | 1559 |

## CC(=O)NCC(C)OC(=O)Cc1ccc(Cl)cc1

| ion formed | atom | deprotonation enthalpy (kJ/mol) |
| --- | --- | --- |
| CC(=O)NCC(C)OC(=O)[CH-]c1ccc(Cl)cc1 | C | 1440 |
| CC(=O)[N-]CC(C)OC(=O)Cc1ccc(Cl)cc1 | N | 1470 |
| [CH2-]C(=O)NCC(C)OC(=O)Cc1ccc(Cl)cc1 | C | 1532 |

## CC(=O)NCC(C)OC(C)=O

| ion formed | atom | deprotonation enthalpy (kJ/mol) |
| --- | --- | --- |
| CC(=O)[N-]CC(C)OC(C)=O | N | 1484 |
| [CH2-]C(=O)OC(C)CNC(C)=O | C | 1495 |
| [CH2-]C(=O)NCC(C)OC(C)=O | C | 1558 |

## CC(=O)OC(C)CB(O)O

| ion formed | atom | deprotonation enthalpy (kJ/mol) |
| --- | --- | --- |
| CC(=O)OC(C)CB([O-])O | O | 1483 |
| [CH2-]C(=O)OC(C)CB(O)O | C | 1516 |

## CC(=O)OC(C)CC(C)C

| ion formed | atom | deprotonation enthalpy (kJ/mol) |
| --- | --- | --- |
| [CH2-]C(=O)OC(C)CC(C)C | C | 1548 |

## CC(=O)OC(C)CC(F)F

| ion formed | atom | deprotonation enthalpy (kJ/mol) |
| --- | --- | --- |
| [CH2-]C(=O)OC(C)CC(F)F | C | 1529 |

## CC(=O)OC(C)CC(N)=O

| ion formed | atom | deprotonation enthalpy (kJ/mol) |
| --- | --- | --- |
| CC(=O)OC(C)CC([NH-])=O | N | 1495 |
| [CH2-]C(=O)OC(C)CC(N)=O | C | 1496 |

## CC(=O)OC(C)CC1CC1

| ion formed | atom | deprotonation enthalpy (kJ/mol) |
| --- | --- | --- |
| [CH2-]C(=O)OC(C)CC1CC1 | C | 1553 |

## CC(=O)OC(C)CCC(=O)O

| ion formed | atom | deprotonation enthalpy (kJ/mol) |
| --- | --- | --- |
| CC(=O)OC(C)CCC(=O)[O-] | O | 1433 |
| [CH2-]C(=O)OC(C)CCC(=O)O | C | 1487 |
| CC(=O)OC(C)C[CH-]C(=O)O | C | 1521 |

## CC(=O)OC(C)CCCO

| ion formed | atom | deprotonation enthalpy (kJ/mol) |
| --- | --- | --- |
| [CH2-]C(=O)OC(C)CCCO | C | 1522 |
| CC(=O)OC(C)CCC[O-] | O | 1556 |

## CC(=O)OC(C)CCCl

| ion formed | atom | deprotonation enthalpy (kJ/mol) |
| --- | --- | --- |
| [CH2-]C(=O)OC(C)CCCl | C | 1529 |

## CC(=O)OC(C)CS(C)(=O)=O

| ion formed | atom | deprotonation enthalpy (kJ/mol) |
| --- | --- | --- |
| [CH2-]C(=O)OC(C)CS(C)(=O)=O | C | 1498 |
| CC(=O)OC(C)[CH-]S(C)(=O)=O | C | 1500 |
| [CH2-]S(=O)(=O)CC(C)OC(C)=O | C | 1522 |